Enthalpies of isomers, computed (isolated molecules, 298.15 K)

C7H8N2O3 (±2 kJ/mol):

isomer: relative enthalpy (kJ/mol)
COC(=O)c1ncc(C(C)=O)[nH]1: 0.0
CC(=O)NCC(=O)C(=O)CC#N: 54.7
CC(=O)Oc1cc(C(C)=O)n[nH]1: 58.3
COC(=O)c1ncc(OC)cn1: 112.7
CC(=O)ON1C[C@H](C#N)CC1=O: 151.0
N#C[C@H]1C[C@H]([N+](=O)[O-])CCC1=O: 305.0

C6H10 (±0.7 kJ/mol):

C=CC/C=C/C: 0.0
C=CC/C=C\C: 5.3